**Calculated isomers of C11H11F3O (gas phase, 298.15 K, from a machine-learned potential, ±0.2 kcal/mol)**

isomer,enthalpy above the lowest of these (kcal/mol)
COc1cccc(/C=C\CC(F)(F)F)c1,1.2
COc1cccc(/C=C/CC(F)(F)F)c1,0.0